## Computed tautomeric equilibria (isolated molecules, 298.15 K, ±0.4 to 1 kcal/mol)

tautomer A	tautomer B	ΔH (A to B) (kcal/mol)	ΔG (A to B) (kcal/mol)
C=CCCC(O)=NO	C=CCCC(=O)NO	-2.1	-1.8
C=CCCC(O)N=O	C=CCCC(=O)NO	-25.2	-25.0
C=CCC=C(O)NO	C=CCCC(=O)NO	-22.8	-23.2
C=C(O)OC(O)CCCO	CC(=O)OC(O)CCCO	-26.5	-27.6
O=C(CC1CO1)OC(O)=CC(F)(F)F	O=C(CC1CO1)OC(=O)CC(F)(F)F	-16.5	-16.4
OC(=CC1CO1)OC(O)=CC(F)(F)F	O=C(CC1CO1)OC(=O)CC(F)(F)F	-35.3	-36.0
O=C(CC(F)(F)F)OC(O)=CC1CO1	O=C(CC1CO1)OC(=O)CC(F)(F)F	-14.1	-14.4
COc1cc(Cc2cc[nH]n2)c(CN=c2nc[nH]cn2)cc1Cl	COc1cc(Cc2ccn[nH]2)c(CNc2ncncn2)cc1Cl	-22.7	-22.1
COc1cc(Cc2cc[nH]n2)c(CNc2ncncn2)cc1Cl	COc1cc(Cc2ccn[nH]2)c(CNc2ncncn2)cc1Cl	-0.7	-0.2
COc1cc(Cc2ccn[nH]2)c(CN=c2ncnc[nH]2)cc1Cl	COc1cc(Cc2ccn[nH]2)c(CNc2ncncn2)cc1Cl	-14.3	-14.4
COc1cc(Cc2cc[nH]n2)c(CN=c2ncnc[nH]2)cc1Cl	COc1cc(Cc2ccn[nH]2)c(CNc2ncncn2)cc1Cl	-18.0	-17.4